**Computed bonds broken and formed (gas phase, 298.15 K, bond dissociation enthalpies in kJ/mol, from a machine-learned potential, ±2 kJ/mol)**

N#CCCC(N)=NO + hydrogen peroxide, OO -> N#CCCC(O)=NO + hydroxylamine, NO: ΔH -89.1 kJ/mol
  broken: C-N in N#CCCC(N)=NO 437.8, O-O in hydrogen peroxide, OO 209.5
  formed: C-O in N#CCCC(O)=NO 470.5, N-O in hydroxylamine, NO 265.9